**Vibrations, calculated (isolated molecules, harmonic)**

**O=S(=O)(N[C@H]1C[C@]23CS[C@H]2CO[C@@H]3O1)c1ccccc1, C13H15NO4S2**

Vibrational wavenumbers, cm⁻¹: 13, 25, 38, 50, 68, 105, 146, 173, 194, 209, 246, 264, 308, 320, 363, 375, 394, 406, 406, 466, 484, 521, 561, 568, 618, 622, 632, 649, 677, 699, 701, 739, 742, 765, 780, 859, 862, 895, 899, 910, 946, 963, 972, 994, 1012, 1013, 1016, 1018, 1027, 1040, 1046, 1053, 1100, 1119, 1123, 1144, 1161, 1176, 1177, 1194, 1197, 1210, 1215, 1240, 1257, 1270, 1292, 1315, 1326, 1340, 1346, 1352, 1374, 1379, 1402, 1413, 1480, 1485, 1492, 1493, 1512, 1517, 1633, 1638, 3010, 3041, 3066, 3068, 3101, 3109, 3125, 3128, 3128, 3187, 3198, 3205, 3213, 3217, 3566
Zero-point energy: 721 kJ/mol
Entropy at 298.15 K (vibrations below 60 cm^-1 counted as 60): 555.1 J/(mol K)
Rotational constants (GHz): 0.597, 0.176, 0.153

**O=S(=O)(N[C@H]1C[C@]23CS[C@@H]2CO[C@@H]3O1)c1ccccc1, C13H15NO4S2**

Vibrational wavenumbers, cm⁻¹: 17, 25, 38, 56, 94, 143, 162, 185, 193, 246, 248, 262, 320, 326, 378, 383, 405, 406, 417, 466, 478, 511, 549, 564, 569, 598, 622, 622, 636, 698, 701, 736, 747, 766, 796, 846, 860, 883, 892, 909, 920, 946, 957, 983, 995, 1012, 1016, 1017, 1039, 1046, 1057, 1096, 1100, 1113, 1124, 1141, 1159, 1173, 1176, 1197, 1202, 1204, 1214, 1217, 1269, 1280, 1283, 1324, 1326, 1338, 1346, 1348, 1375, 1388, 1396, 1414, 1480, 1483, 1488, 1490, 1517, 1537, 1633, 1638, 3032, 3052, 3066, 3074, 3090, 3136, 3137, 3140, 3154, 3186, 3197, 3205, 3213, 3218, 3564
Zero-point energy: 722 kJ/mol
Entropy at 298.15 K (vibrations below 60 cm^-1 counted as 60): 547.7 J/(mol K)
Rotational constants (GHz): 0.601, 0.172, 0.154

**O=S(=O)(N[C@H]1C[C@H]2C[C@@H]3CCCS[C@H]3[C@H]21)c1cnns1, C12H17N3O2S3**

Vibrational wavenumbers, cm⁻¹: 16, 33, 44, 51, 84, 115, 144, 155, 180, 189, 242, 280, 308, 308, 315, 333, 334, 371, 388, 404, 436, 457, 499, 509, 556, 580, 580, 606, 628, 638, 647, 690, 736, 757, 777, 830, 837, 865, 883, 888, 890, 891, 901, 912, 942, 970, 985, 1014, 1033, 1055, 1075, 1087, 1098, 1111, 1116, 1117, 1132, 1155, 1167, 1193, 1202, 1209, 1225, 1243, 1250, 1263, 1268, 1275, 1296, 1298, 1300, 1322, 1325, 1330, 1346, 1350, 1366, 1377, 1384, 1406, 1418, 1469, 1484, 1484, 1490, 1492, 1497, 1499, 2994, 3007, 3016, 3033, 3034, 3040, 3069, 3073, 3082, 3089, 3091, 3102, 3111, 3112, 3134, 3258, 3497
Zero-point energy: 772 kJ/mol
Entropy at 298.15 K (vibrations below 60 cm^-1 counted as 60): 566.5 J/(mol K)
Rotational constants (GHz): 0.417, 0.225, 0.189

**O=S(=O)(N[C@H]1C[C@@H]2C[C@H]3CCCS[C@H]3[C@@H]21)c1cnns1, C12H17N3O2S3**

Vibrational wavenumbers, cm⁻¹: 22, 37, 42, 54, 85, 100, 131, 147, 154, 182, 210, 240, 288, 307, 315, 334, 340, 360, 382, 415, 432, 468, 506, 540, 568, 574, 590, 594, 630, 642, 679, 704, 749, 758, 778, 823, 841, 846, 860, 883, 890, 896, 908, 919, 943, 950, 990, 1021, 1024, 1052, 1056, 1071, 1087, 1104, 1117, 1121, 1129, 1152, 1169, 1188, 1201, 1206, 1211, 1229, 1247, 1262, 1268, 1275, 1282, 1296, 1301, 1305, 1312, 1328, 1340, 1357, 1366, 1380, 1383, 1409, 1419, 1471, 1472, 1481, 1484, 1487, 1492, 1495, 2998, 3022, 3035, 3038, 3053, 3055, 3062, 3065, 3067, 3084, 3093, 3102, 3108, 3111, 3125, 3256, 3563
Zero-point energy: 772 kJ/mol
Entropy at 298.15 K (vibrations below 60 cm^-1 counted as 60): 572.4 J/(mol K)
Rotational constants (GHz): 0.435, 0.222, 0.176

**O=S(=O)(N[C@H]1C[C@H]2CC[C@]23CCCC[C@H]13)c1cc(CBr)[nH]n1, C15H22BrN3O2S**

Vibrational wavenumbers, cm⁻¹: 15, 27, 30, 59, 71, 80, 99, 118, 132, 142, 163, 198, 230, 257, 266, 282, 295, 323, 349, 377, 384, 411, 422, 441, 452, 481, 494, 546, 566, 573, 600, 615, 640, 647, 659, 700, 713, 730, 734, 794, 807, 840, 851, 867, 879, 880, 902, 917, 942, 950, 964, 985, 995, 1008, 1014, 1039, 1053, 1069, 1074, 1084, 1117, 1119, 1127, 1134, 1150, 1165, 1176, 1193, 1198, 1211, 1214, 1218, 1232, 1244, 1253, 1265, 1275, 1295, 1300, 1318, 1320, 1323, 1341, 1351, 1363, 1374, 1378, 1386, 1391, 1405, 1407, 1421, 1441, 1460, 1474, 1481, 1486, 1489, 1493, 1494, 1500, 1504, 1506, 1605, 2987, 3003, 3016, 3020, 3023, 3035, 3049, 3055, 3060, 3060, 3065, 3072, 3073, 3077, 3101, 3112, 3116, 3126, 3185, 3281, 3564, 3652
Zero-point energy: 966 kJ/mol
Entropy at 298.15 K (vibrations below 60 cm^-1 counted as 60): 618.7 J/(mol K)
Rotational constants (GHz): 0.281, 0.164, 0.116

**O=S(=O)(N[C@H]1C[C@H]2CC[C@]23CCCC[C@@H]13)c1cc(CBr)[nH]n1, C15H22BrN3O2S**

Vibrational wavenumbers, cm⁻¹: 12, 12, 21, 43, 64, 75, 104, 121, 135, 156, 163, 197, 212, 268, 279, 290, 309, 344, 354, 369, 383, 395, 412, 452, 471, 483, 502, 539, 552, 562, 602, 623, 634, 655, 698, 709, 730, 744, 765, 810, 822, 834, 842, 845, 866, 884, 895, 916, 940, 950, 969, 971, 979, 991, 1014, 1032, 1040, 1064, 1073, 1091, 1095, 1107, 1112, 1120, 1156, 1166, 1175, 1186, 1192, 1215, 1222, 1232, 1243, 1247, 1256, 1264, 1270, 1284, 1292, 1305, 1317, 1329, 1339, 1343, 1357, 1371, 1373, 1383, 1384, 1404, 1411, 1416, 1441, 1464, 1474, 1483, 1489, 1492, 1494, 1496, 1496, 1507, 1509, 1605, 2967, 3011, 3016, 3026, 3042, 3043, 3046, 3058, 3068, 3069, 3075, 3079, 3079, 3092, 3097, 3106, 3111, 3133, 3183, 3281, 3573, 3655
Zero-point energy: 967 kJ/mol
Entropy at 298.15 K (vibrations below 60 cm^-1 counted as 60): 619.5 J/(mol K)
Rotational constants (GHz): 0.409, 0.094, 0.088